Computed conformers (isolated molecules, atoms numbered as in the SMILES, hydrogens last, ±0.4 kJ/mol):

CC(=O)C[C@@H](C)c1ncccc1CNc1nnsn1:

conformer: shape, relative energy (kJ/mol)
1: C1-C2-C4-C5 163°; C2-C4-C5-C6 170°; C4-C5-C7-N8 -49°; C11-C12-C13-N14 94°; C12-C13-N14-C15 -79°; hydrogen bond N14-H···O3 2.02 Å, 0.00
2: C1-C2-C4-C5 167°; C2-C4-C5-C6 177°; C4-C5-C7-N8 -45°; C11-C12-C13-N14 101°; C12-C13-N14-C15 -179°; hydrogen bond N14-H···O3 1.98 Å, 0.71
3: C1-C2-C4-C5 168°; C2-C4-C5-C6 173°; C4-C5-C7-N8 -55°; C11-C12-C13-N14 -1°; C12-C13-N14-C15 -74°, 11.43
4: C1-C2-C4-C5 169°; C2-C4-C5-C6 174°; C4-C5-C7-N8 -54°; C11-C12-C13-N14 -110°; C12-C13-N14-C15 -170°, 13.55
5: C1-C2-C4-C5 -65°; C2-C4-C5-C6 -178°; C4-C5-C7-N8 121°; C11-C12-C13-N14 -76°; C12-C13-N14-C15 167°; hydrogen bond N14-H···O3 1.98 Å, 16.48

CC(=O)C[C@@H](CBr)C[P@@](C)N1CCC[C@H](C(C)=O)C1:

1: C1-C2-C4-C5 177°; C2-C4-C5-C6 -62°; C4-C5-C6-Br7 -59°; C4-C5-C8-P9 55°; C5-C8-P9-C10 165°; P9 on N11 equatorial; C16 on C15 equatorial, 0.00
2: C1-C2-C4-C5 -166°; C2-C4-C5-C6 61°; C4-C5-C6-Br7 60°; C4-C5-C8-P9 168°; C5-C8-P9-C10 -175°; P9 on N11 axial; C16 on C15 equatorial, 4.39
3: C1-C2-C4-C5 -174°; C2-C4-C5-C6 68°; C4-C5-C6-Br7 66°; C4-C5-C8-P9 70°; C5-C8-P9-C10 79°; P9 on N11 equatorial; C16 on C15 axial, 4.77
4: C1-C2-C4-C5 159°; C2-C4-C5-C6 177°; C4-C5-C6-Br7 -172°; C4-C5-C8-P9 -40°; C5-C8-P9-C10 -176°; P9 on N11 axial; C16 on C15 equatorial, 5.99
5: C1-C2-C4-C5 73°; C2-C4-C5-C6 59°; C4-C5-C6-Br7 -89°; C4-C5-C8-P9 168°; C5-C8-P9-C10 -177°; P9 on N11 equatorial; C16 on C15 axial, 7.08

CC(=O)C[C@@H](CS(C)(=O)=O)[C@@]1(C)O[C@@H]1/N=N/c1nccs1:

1: C1-C2-C4-C5 173°; C2-C4-C5-C6 169°; C4-C5-C6-S7 -79°; C5-C6-S7-C8 -70°; C4-C5-C11-C12 150°, 0.00
2: C1-C2-C4-C5 91°; C2-C4-C5-C6 54°; C4-C5-C6-S7 -113°; C5-C6-S7-C8 162°; C4-C5-C11-C12 162°, 3.65
3: C1-C2-C4-C5 -60°; C2-C4-C5-C6 180°; C4-C5-C6-S7 -90°; C5-C6-S7-C8 179°; C4-C5-C11-C12 -51°, 13.73
4: C1-C2-C4-C5 91°; C2-C4-C5-C6 72°; C4-C5-C6-S7 -165°; C5-C6-S7-C8 -86°; C4-C5-C11-C12 -65°, 16.58
5: C1-C2-C4-C5 116°; C2-C4-C5-C6 163°; C4-C5-C6-S7 -167°; C5-C6-S7-C8 -85°; C4-C5-C11-C12 -68°, 21.75

CC(=O)C[C@@H](CS(C)(=O)=O)[C@@]1(C)O[C@@H]1/N=N\c1nccs1:

1: C1-C2-C4-C5 -160°; C2-C4-C5-C6 98°; C4-C5-C6-S7 -62°; C5-C6-S7-C8 -60°; C4-C5-C11-C12 67°, 0.00
2: C1-C2-C4-C5 156°; C2-C4-C5-C6 -34°; C4-C5-C6-S7 -70°; C5-C6-S7-C8 174°; C4-C5-C11-C12 -76°, 0.86
3: C1-C2-C4-C5 -165°; C2-C4-C5-C6 63°; C4-C5-C6-S7 36°; C5-C6-S7-C8 179°; C4-C5-C11-C12 -60°, 7.28
4: C1-C2-C4-C5 144°; C2-C4-C5-C6 157°; C4-C5-C6-S7 -80°; C5-C6-S7-C8 177°; C4-C5-C11-C12 -85°, 9.03
5: C1-C2-C4-C5 116°; C2-C4-C5-C6 -66°; C4-C5-C6-S7 -66°; C5-C6-S7-C8 -161°; C4-C5-C11-C12 50°, 10.30

CC(=O)C[C@@H](CS(C)(=O)=O)[C@]1(C)O[C@@H]1/N=N/c1nccs1:

1: C1-C2-C4-C5 155°; C2-C4-C5-C6 172°; C4-C5-C6-S7 179°; C5-C6-S7-C8 178°; C4-C5-C11-C12 129°, 0.00
2: C1-C2-C4-C5 -165°; C2-C4-C5-C6 42°; C4-C5-C6-S7 45°; C5-C6-S7-C8 -136°; C4-C5-C11-C12 -74°, 1.31
3: C1-C2-C4-C5 179°; C2-C4-C5-C6 172°; C4-C5-C6-S7 -88°; C5-C6-S7-C8 -69°; C4-C5-C11-C12 -37°, 4.31
4: C1-C2-C4-C5 160°; C2-C4-C5-C6 175°; C4-C5-C6-S7 -61°; C5-C6-S7-C8 93°; C4-C5-C11-C12 136°, 9.76
5: C1-C2-C4-C5 -84°; C2-C4-C5-C6 179°; C4-C5-C6-S7 -96°; C5-C6-S7-C8 -76°; C4-C5-C11-C12 -52°, 11.52

CC(=O)C[C@@H](NC(C)=O)c1ccno1:

1: C1-C2-C4-C5 -164°; C2-C4-C5-N6 -63°; C4-C5-N6-C7 -97°; C5-N6-C7-C8 172°; C4-C5-C10-C11 -148°; hydrogen bond N6-H···O3 2.25 Å, 0.00
2: C1-C2-C4-C5 -142°; C2-C4-C5-N6 -60°; C4-C5-N6-C7 -156°; C5-N6-C7-C8 -176°; C4-C5-C10-C11 172°; hydrogen bond N6-H···O3 2.05 Å, 0.15
3: C1-C2-C4-C5 173°; C2-C4-C5-N6 167°; C4-C5-N6-C7 -74°; C5-N6-C7-C8 179°; C4-C5-C10-C11 95°, 5.74
4: C1-C2-C4-C5 -174°; C2-C4-C5-N6 64°; C4-C5-N6-C7 55°; C5-N6-C7-C8 -170°; C4-C5-C10-C11 -116°, 8.39
5: C1-C2-C4-C5 167°; C2-C4-C5-N6 170°; C4-C5-N6-C7 -144°; C5-N6-C7-C8 -170°; C4-C5-C10-C11 126°, 11.54